# Proton affinities (calculated, isolated molecules, 298.15 K, from a machine-learned potential, ±1.9 kJ/mol)

## CC(=O)C(O)CCO

ion formed          atom  proton affinity (kJ/mol)
CC(=[OH+])C(O)CCO   O     866.8
CC(=O)C([OH2+])CCO  O     865.5

## CC(C)(C)NC(=O)O

ion formed           atom  proton affinity (kJ/mol)
CC(C)(C)NC(O)=[OH+]  O     856.3

## CCN(O)c1nnsn1

ion formed         atom  proton affinity (kJ/mol)
CCN(O)c1nsn[nH+]1  N     876.3
CCN(O)c1nns[nH+]1  N     850.8
CC[NH+](O)c1nnsn1  N     837.4
CCN(O)c1n[nH+]sn1  N     823.9

## O=C1NC(=O)C(S)N1

ion formed             atom  proton affinity (kJ/mol)
O=C1NC(=[OH+])NC1S     O     814.7
O=C1NC(=[OH+])C(S)N1   O     811.3
O=C1NC(=O)C([SH2+])N1  S     747.0

## CSCCCCC1CC1

ion formed       atom  proton affinity (kJ/mol)
C[SH+]CCCCC1CC1  S     862.0

## O=[N+]([O-])c1snnc1F

ion formed                atom  proton affinity (kJ/mol)
O=[N+]([O-])c1sn[nH+]c1F  N     773.1
O=[N+]([O-])c1s[nH+]nc1F  N     754.9

## CN(C)CCCCBr

ion formed       atom  proton affinity (kJ/mol)
C[NH+](C)CCCCBr  N     974.8

## COC=CCBr

ion formed    atom  proton affinity (kJ/mol)
C[OH+]C=CCBr  O     787.3

## COCCC[N+](=O)[O-]

ion formed             atom  proton affinity (kJ/mol)
C[OH+]CCC[N+](=O)[O-]  O     845.9

## Sc1csc(S)n1

ion formed        atom  proton affinity (kJ/mol)
Sc1csc(S)[nH+]1   N     898.1
Sc1nc([SH2+])cs1  S     779.5
Sc1csc([SH2+])n1  S     746.3

## c1coc(C2COO2)c1

ion formed           atom  proton affinity (kJ/mol)
c1coc(C2C[OH+]O2)c1  O     768.8

## CS(=O)C=CC=N

ion formed         atom  proton affinity (kJ/mol)
CS(=O)C=CC=[NH2+]  N     939.5
CS(=[OH+])C=CC=N   O     919.3